**Electron affinities of radicals, calculated (isolated molecules, 298.15 K, ±0.019 eV)**

| radical | anion | electron affinity (eV) |
| --- | --- | --- |
| CC(C)(Br)CC[O] | CC(C)(Br)CC[O-] | 2.300 |